Conformers, calculated (isolated molecules, atoms numbered as in the SMILES, hydrogens last, ±0.4 kJ/mol):

C=C(C)COC(C)=N

{"conformer": "1", "shape": "C1-C2-C4-O5 123°; C2-C4-O5-C6 178°; C4-O5-C6-C7 179°", "energy_above_the_lowest_kj_per_mol": 0.0}
{"conformer": "2", "shape": "C1-C2-C4-O5 0°; C2-C4-O5-C6 178°; C4-O5-C6-C7 179°", "energy_above_the_lowest_kj_per_mol": 0.6}
{"conformer": "3", "shape": "C1-C2-C4-O5 118°; C2-C4-O5-C6 -88°; C4-O5-C6-C7 176°", "energy_above_the_lowest_kj_per_mol": 3.7}
{"conformer": "4", "shape": "C1-C2-C4-O5 -123°; C2-C4-O5-C6 -178°; C4-O5-C6-C7 -179°", "energy_above_the_lowest_kj_per_mol": 9.6}

NC(=O)N1CNC[C@H]2CC[C@H]3O[C@H]3C[C@H]21

{"conformer": "1", "shape": "H16-N1-C2-O3 -14°; N1-C2-N4-C5 24°", "energy_above_the_lowest_kj_per_mol": 0.0}
{"conformer": "2", "shape": "H16-N1-C2-O3 -14°; N1-C2-N4-C5 173°", "energy_above_the_lowest_kj_per_mol": 1.0}
{"conformer": "3", "shape": "H16-N1-C2-O3 -147°; N1-C2-N4-C5 25°", "energy_above_the_lowest_kj_per_mol": 2.4}
{"conformer": "4", "shape": "H16-N1-C2-O3 148°; N1-C2-N4-C5 -171°", "energy_above_the_lowest_kj_per_mol": 2.5}
{"conformer": "5", "shape": "H16-N1-C2-O3 14°; N1-C2-N4-C5 -172°", "energy_above_the_lowest_kj_per_mol": 13.4}